Isomers, calculated (gas phase, 298.15 K, machine-learned potential, ±1 kJ/mol)

C10H19NO2:

isomer: ΔH relative to the lowest isomer listed (kJ/mol)
- C=C[C@H](CO)[C@H]1CC[C@H](CO)NC1: 7.9
- C=C[C@H](CO)[C@@H]1CC[C@@H](CO)NC1: 0.0

C8H10O4:

- C=C(CO/C=C\C=O)OC(C)=O: 11.0
- C=C(CO/C=C/C=O)OC(C)=O: 0.0

C12H15NO2:

- NC[C@H]1C[C@@H](Cc2ccccc2)OC1=O: 3.2
- NC[C@H]1C[C@H](Cc2ccccc2)OC1=O: 0.0